**Vibrations of CN(C)[C@H]1CS[C@@H]2[C@H](CC3CCCCC3)CCC[C@H]2C1, C18H33NS, computed (isolated molecules, harmonic)**

Frequencies (harmonic, cm-1): 21, 26, 33, 47, 87, 103, 125, 140, 148, 162, 181, 196, 223, 260, 263, 287, 297, 312, 330, 348, 357, 362, 389, 409, 432, 435, 457, 482, 492, 518, 530, 552, 592, 650, 760, 769, 792, 801, 805, 837, 841, 867, 874, 876, 883, 910, 913, 927, 939, 943, 975, 984, 1013, 1032, 1053, 1060, 1061, 1067, 1080, 1086, 1102, 1106, 1111, 1120, 1121, 1125, 1135, 1141, 1149, 1159, 1179, 1192, 1209, 1232, 1238, 1247, 1254, 1261, 1266, 1276, 1283, 1293, 1303, 1306, 1311, 1316, 1332, 1333, 1337, 1350, 1364, 1368, 1370, 1377, 1378, 1381, 1386, 1388, 1394, 1397, 1404, 1408, 1419, 1442, 1465, 1474, 1480, 1486, 1490, 1492, 1494, 1499, 1500, 1501, 1507, 1508, 1509, 1514, 1520, 1526, 2912, 2935, 2942, 2991, 3004, 3006, 3008, 3017, 3020, 3023, 3024, 3027, 3030, 3032, 3034, 3036, 3038, 3048, 3061, 3063, 3068, 3069, 3078, 3081, 3082, 3085, 3087, 3092, 3092, 3095, 3125, 3140, 3147
Zero-point energy: 307.5 kcal/mol
Entropy at 298.15 K (vibrations below 60 cm^-1 counted as 60): 609.8 J/(mol K)
Rotational constants (GHz): 0.699, 0.134, 0.125